# Conformers (calculated, isolated molecules, atoms numbered as in the SMILES, hydrogens last, ±0.004 eV)

## O=[N+]([O-])C[C@H](O)[C@@H](O)C(F)F

conformer: shape, ΔE (eV)
1: O1-N2-C4-C5 30°; N2-C4-C5-O6 -70°; C4-C5-O6-H15 58°; C4-C5-C7-O8 65°; C5-C7-O8-H17 47°; hydrogen bond O6-H···O1 2.03 Å; hydrogen bond O8-H···O6 2.21 Å, 0.000
2: O1-N2-C4-C5 -177°; N2-C4-C5-O6 -64°; C4-C5-O6-H15 70°; C4-C5-C7-O8 177°; C5-C7-O8-H17 -43°; hydrogen bond O6-H···O3 2.11 Å; hydrogen bond O8-H···O6 2.15 Å, 0.020
3: O1-N2-C4-C5 149°; N2-C4-C5-O6 68°; C4-C5-O6-H15 -52°; C4-C5-C7-O8 -178°; C5-C7-O8-H17 -41°; hydrogen bond O6-H···O3 2.02 Å; hydrogen bond O8-H···O6 2.19 Å, 0.030
4: O1-N2-C4-C5 119°; N2-C4-C5-O6 -58°; C4-C5-O6-H15 -69°; C4-C5-C7-O8 66°; C5-C7-O8-H17 173°, 0.043
5: O1-N2-C4-C5 -143°; N2-C4-C5-O6 -69°; C4-C5-O6-H15 53°; C4-C5-C7-O8 77°; C5-C7-O8-H17 43°; hydrogen bond O6-H···O3 1.99 Å; hydrogen bond O8-H···O6 2.09 Å, 0.061

18
O=[N+]([O-])C[C@H](O)[C@@H](O)C(F)F conformer 1, 0.000 eV
O -0.6461 -1.5726 -2.4857
N -0.4862 -2.2157 -1.4515
O -0.7414 -3.3960 -1.3224
C 0.0917 -1.5048 -0.2683
C -0.2634 -0.0292 -0.2643
O 0.3947 0.6806 -1.2952
C 0.2278 0.5998 1.0328
O 1.6315 0.5585 1.1059
C -0.2657 2.0315 1.1561
F -1.6252 2.0403 1.0948
F 0.0858 2.5247 2.3634
H -0.2928 -2.0266 0.6026
H 1.1685 -1.6448 -0.3328
H -1.3473 0.0875 -0.3382
H 0.1449 0.2593 -2.1250
H -0.1603 0.0523 1.8924
H 1.9624 0.8651 0.2544
H 0.1213 2.6901 0.3810

18
O=[N+]([O-])C[C@H](O)[C@@H](O)C(F)F conformer 2, 0.020 eV
O 1.2309 1.3492 -3.0460
N 0.6683 1.4722 -1.9765
O 0.1081 2.4923 -1.5897
C 0.6783 0.2711 -1.0765
C -0.1087 0.5123 0.1930
O 0.4760 1.5359 0.9804
C -0.1079 -0.7060 1.1111
O -0.8007 -0.4060 2.2968
C -0.7959 -1.9227 0.5275
F 0.0262 -2.5270 -0.3747
F -1.9239 -1.5760 -0.1387
H 1.7285 0.0752 -0.8722
H 0.2739 -0.5395 -1.6755
H -1.1416 0.7629 -0.0527
H 0.3330 2.3618 0.5077
H 0.9291 -0.9899 1.3241
H -0.5152 0.4747 2.5612
H -1.0585 -2.6405 1.3008

18
O=[N+]([O-])C[C@H](O)[C@@H](O)C(F)F conformer 3, 0.030 eV
O -2.0222 2.3008 -0.1251
N -1.1720 1.6409 -0.6828
O -1.2992 1.1223 -1.7914
C 0.1466 1.4779 0.0072
C 0.8229 0.1518 -0.2915
O 1.2518 0.0476 -1.6355
C 0.0066 -1.0944 0.0588
O 0.7664 -2.2424 -0.2298
C -0.3565 -1.1902 1.5250
F -1.3703 -0.3227 1.7953
F 0.6895 -0.8315 2.3114
H -0.0508 1.6161 1.0641
H 0.7634 2.2924 -0.3680
H 1.7281 0.1295 0.3143
H 0.4855 0.2628 -2.1818
H -0.9330 -1.0941 -0.5045
H 1.2092 -2.0718 -1.0679
H -0.6661 -2.1950 1.8023

18
O=[N+]([O-])C[C@H](O)[C@@H](O)C(F)F conformer 4, 0.043 eV
O -2.6037 2.3072 -0.9240
N -1.9353 1.9727 0.0387
O -1.5832 2.7037 0.9507
C -1.5037 0.5467 0.1200
C 0.0144 0.4885 0.1218
O 0.5471 1.1048 -1.0277
C 0.4741 -0.9578 0.2217
O 0.0679 -1.5917 -0.9738
C 1.9796 -1.0377 0.3666
F 2.3355 -0.5801 1.5881
F 2.3452 -2.3499 0.2966
H -1.9294 0.0380 -0.7379
H -1.9131 0.1576 1.0495
H 0.3890 1.0502 0.9757
H 0.3212 0.5517 -1.7829
H 0.0359 -1.4374 1.1030
H 0.4343 -2.4793 -0.9897
H 2.5242 -0.4872 -0.3962

## Nc1ccc(CC[C@H](OC(F)(F)F)n2ncnn2)c([N+](=O)[O-])c1

1: H24-N1-C2-C3 -28°; C4-C5-C6-C7 -78°; C5-C6-C7-C8 -64°; C6-C7-C8-O9 -171°; C7-C8-O9-C10 148°, 0.000
2: H24-N1-C2-C3 26°; C4-C5-C6-C7 -93°; C5-C6-C7-C8 64°; C6-C7-C8-O9 -177°; C7-C8-O9-C10 162°, 0.009
3: H24-N1-C2-C3 -159°; C4-C5-C6-C7 -109°; C5-C6-C7-C8 58°; C6-C7-C8-O9 -180°; C7-C8-O9-C10 154°, 0.029
4: H24-N1-C2-C3 26°; C4-C5-C6-C7 -110°; C5-C6-C7-C8 -180°; C6-C7-C8-O9 -64°; C7-C8-O9-C10 153°, 0.049
5: H24-N1-C2-C3 159°; C4-C5-C6-C7 -105°; C5-C6-C7-C8 -178°; C6-C7-C8-O9 -173°; C7-C8-O9-C10 156°, 0.069

## COC(=O)[C@H](N)C(=O)NCc1ccc(F)cc1

1: C1-O2-C3-O4 6°; O2-C3-C5-N6 -143°; C3-C5-N6-H22 82°; C3-C5-C7-O8 -37°; C5-C7-N9-C10 -176°; hydrogen bond N9-H···N6 2.14 Å, 0.000
2: C1-O2-C3-O4 6°; O2-C3-C5-N6 -146°; C3-C5-N6-H22 80°; C3-C5-C7-O8 -34°; C5-C7-N9-C10 -177°; hydrogen bond N9-H···N6 2.15 Å, 0.000
3: C1-O2-C3-O4 6°; O2-C3-C5-N6 -145°; C3-C5-N6-H22 -35°; C3-C5-C7-O8 -40°; C5-C7-N9-C10 177°, 0.004
4: C1-O2-C3-O4 6°; O2-C3-C5-N6 -145°; C3-C5-N6-H22 -35°; C3-C5-C7-O8 -37°; C5-C7-N9-C10 -180°, 0.051
5: C1-O2-C3-O4 1°; O2-C3-C5-N6 20°; C3-C5-N6-H22 -45°; C3-C5-C7-O8 143°; C5-C7-N9-C10 -173°; hydrogen bond N9-H···O4 2.11 Å, 0.054

## CC(C)[C@H]1C[C@H]2CCC[C@]21CCO

1: C1-C2-C4-C5 60°; C9-C10-C11-C12 72°; C10-C11-C12-O13 -61°; C11-C12-O13-H35 -61°, 0.000
2: C1-C2-C4-C5 61°; C9-C10-C11-C12 64°; C10-C11-C12-O13 -179°; C11-C12-O13-H35 59°, 0.003
3: C1-C2-C4-C5 60°; C9-C10-C11-C12 -51°; C10-C11-C12-O13 -57°; C11-C12-O13-H35 -176°, 0.017
4: C1-C2-C4-C5 -170°; C9-C10-C11-C12 -52°; C10-C11-C12-O13 -63°; C11-C12-O13-H35 -176°, 0.086
5: C1-C2-C4-C5 67°; C9-C10-C11-C12 -51°; C10-C11-C12-O13 -61°; C11-C12-O13-H35 -61°, 0.091

## CC(C)[C@H]1C[C@H]2CCC[C@@]21CCO

1: C1-C2-C4-C5 55°; C9-C10-C11-C12 -69°; C10-C11-C12-O13 173°; C11-C12-O13-H35 63°, 0.000
2: C1-C2-C4-C5 51°; C9-C10-C11-C12 -65°; C10-C11-C12-O13 88°; C11-C12-O13-H35 -178°, 0.037
3: C1-C2-C4-C5 -176°; C9-C10-C11-C12 153°; C10-C11-C12-O13 -178°; C11-C12-O13-H35 59°, 0.072
4: C1-C2-C4-C5 62°; C9-C10-C11-C12 30°; C10-C11-C12-O13 -171°; C11-C12-O13-H35 -177°, 0.096
5: C1-C2-C4-C5 58°; C9-C10-C11-C12 -68°; C10-C11-C12-O13 -103°; C11-C12-O13-H35 -67°, 0.107

## CC(C)[C@H]1C[C@@H]2CCC[C@]21CCO

1: C1-C2-C4-C5 66°; C9-C10-C11-C12 78°; C10-C11-C12-O13 178°; C11-C12-O13-H35 179°, 0.000
2: C1-C2-C4-C5 -172°; C9-C10-C11-C12 84°; C10-C11-C12-O13 -70°; C11-C12-O13-H35 -179°, 0.022
3: C1-C2-C4-C5 -172°; C9-C10-C11-C12 79°; C10-C11-C12-O13 -76°; C11-C12-O13-H35 -65°, 0.037
4: C1-C2-C4-C5 -171°; C9-C10-C11-C12 -160°; C10-C11-C12-O13 -175°; C11-C12-O13-H35 -58°, 0.107
5: C1-C2-C4-C5 -46°; C9-C10-C11-C12 78°; C10-C11-C12-O13 179°; C11-C12-O13-H35 179°, 0.126